Computed conformers of CCc1cc(NC[C@H]2CCO[C@H]3C[C@]23/C=N/O)ncn1 (isolated molecules, atoms numbered as in the SMILES, hydrogens last, ±0.4 kJ/mol)

{"conformer": "1", "shape": "C1-C2-C3-C4 111°; C4-C5-N6-C7 165°; C5-N6-C7-C8 -68°; N6-C7-C8-C9 -160°; C13-C14-C15-N16 -122°; C7 on C8 equatorial; C13 on C12 equatorial; C13 on C14 equatorial; C15 on C14 axial", "relative_energy_kj_per_mol": 0.0}
{"conformer": "2", "shape": "C1-C2-C3-C4 109°; C4-C5-N6-C7 -21°; C5-N6-C7-C8 -65°; N6-C7-C8-C9 -161°; C13-C14-C15-N16 -129°; C7 on C8 equatorial; C13 on C12 equatorial; C13 on C14 equatorial; C15 on C14 axial", "relative_energy_kj_per_mol": 5.3}
{"conformer": "3", "shape": "C1-C2-C3-C4 -110°; C4-C5-N6-C7 167°; C5-N6-C7-C8 -67°; N6-C7-C8-C9 -168°; C13-C14-C15-N16 -134°", "relative_energy_kj_per_mol": 6.9}
{"conformer": "4", "shape": "C1-C2-C3-C4 3°; C4-C5-N6-C7 169°; C5-N6-C7-C8 -70°; N6-C7-C8-C9 -169°; C13-C14-C15-N16 -132°", "relative_energy_kj_per_mol": 8.8}